# Acidities, calculated (gas phase, 298.15 K, ±0.5 kcal/mol)

## CCC1CC(=O)N(N)C1

ion formed: atom, deprotonation enthalpy (kcal/mol)
CCC1[CH-]C(=O)N(N)C1: C, 369.9
CCC1CC(=O)N([NH-])C1: N, 374.1

## COC(=O)c1ccc(N(C)C)[nH]1

COC(=O)c1ccc(N(C)C)[n-]1: N, 346.9

## N#CC1CCN(Br)CC1

N#C[C-]1CCN(Br)CC1: C, 366.1

## C=CCC1NC(=O)C1C1CCC1

C=CCC1[N-]C(=O)C1C1CCC1: N, 354.4
C=CCC1NC(=O)[C-]1C1CCC1: C, 370.9

## CC(=O)C1CCC(Br)C1

[CH2-]C(=O)C1CCC(Br)C1: C, 359.8
CC(=O)[C-]1CCC(Br)C1: C, 362.9

## CC(=O)Nc1nc(S(C)(=O)=O)cs1

CC(=O)[N-]c1nc(S(C)(=O)=O)cs1: N, 327.1
[CH2-]C(=O)Nc1nc(S(C)(=O)=O)cs1: C, 349.5
[CH2-]S(=O)(=O)c1csc(NC(C)=O)n1: C, 362.0